## Calculated vibrations (isolated molecules, harmonic)

### COC(=O)[C@@H]1CN[C@H](Br)C[C@@H]1CNB(O)O, C8H16BBrN2O4

Harmonic vibrations (cm^-1): 33, 48, 48, 63, 70, 117, 124, 146, 162, 184, 202, 221, 258, 265, 281, 292, 340, 358, 390, 436, 440, 476, 500, 530, 535, 562, 576, 656, 670, 745, 792, 812, 828, 868, 895, 925, 948, 962, 990, 1023, 1029, 1045, 1077, 1106, 1118, 1149, 1156, 1181, 1183, 1199, 1221, 1236, 1241, 1272, 1281, 1310, 1314, 1340, 1351, 1374, 1384, 1400, 1404, 1418, 1429, 1474, 1479, 1490, 1495, 1505, 1507, 1511, 1570, 1780, 2957, 2982, 2998, 3039, 3062, 3066, 3073, 3112, 3128, 3131, 3150, 3177, 3538, 3644, 3906, 3914
Zero-point energy: 7.171 eV
Entropy at 298.15 K (vibrations below 60 cm^-1 counted as 60): 563.3 J/(mol K)
Rotational constants (GHz): 0.758, 0.203, 0.186

### COC(=O)[C@@H]1CN[C@H](Br)C[C@H]1CNB(O)O, C8H16BBrN2O4

Harmonic vibrations (cm^-1): 25, 40, 48, 72, 96, 108, 126, 144, 172, 173, 198, 218, 287, 314, 324, 338, 348, 377, 426, 448, 458, 474, 509, 521, 534, 589, 624, 663, 680, 686, 772, 804, 817, 847, 893, 932, 945, 977, 1008, 1028, 1041, 1055, 1073, 1082, 1124, 1142, 1159, 1181, 1185, 1210, 1223, 1241, 1258, 1269, 1274, 1311, 1324, 1335, 1355, 1368, 1386, 1406, 1420, 1436, 1443, 1479, 1481, 1499, 1507, 1512, 1517, 1520, 1556, 1770, 2989, 3019, 3034, 3047, 3060, 3068, 3106, 3120, 3121, 3154, 3156, 3184, 3574, 3638, 3834, 3893
Zero-point energy: 7.202 eV
Entropy at 298.15 K (vibrations below 60 cm^-1 counted as 60): 554.9 J/(mol K)
Rotational constants (GHz): 0.655, 0.222, 0.190

### COC(=O)[C@@H]1CN[C@@H](C)[C@@H]2NCCC[C@@H]21, C11H20N2O2

Harmonic vibrations (cm^-1): 36, 68, 90, 106, 155, 164, 176, 191, 221, 257, 272, 296, 309, 335, 352, 414, 414, 447, 488, 506, 550, 583, 627, 725, 759, 771, 798, 817, 874, 878, 898, 905, 936, 940, 971, 1008, 1024, 1052, 1056, 1063, 1102, 1103, 1148, 1159, 1171, 1183, 1185, 1190, 1203, 1216, 1229, 1234, 1267, 1293, 1317, 1320, 1328, 1347, 1354, 1360, 1372, 1383, 1392, 1403, 1408, 1412, 1417, 1478, 1482, 1486, 1493, 1496, 1497, 1498, 1503, 1506, 1509, 1515, 1788, 2997, 3015, 3017, 3025, 3027, 3031, 3034, 3041, 3062, 3064, 3071, 3080, 3091, 3109, 3110, 3145, 3149, 3178, 3486, 3509
Zero-point energy: 8.525 eV
Entropy at 298.15 K (vibrations below 60 cm^-1 counted as 60): 496.8 J/(mol K)
Rotational constants (GHz): 0.974, 0.434, 0.343

### COC(=O)[C@@H]1CN[C@H](C)[C@@H]2NCCC[C@H]21, C11H20N2O2

Harmonic vibrations (cm^-1): 17, 61, 93, 116, 146, 155, 192, 200, 228, 267, 272, 298, 320, 344, 362, 389, 414, 446, 463, 500, 555, 571, 658, 745, 762, 782, 800, 832, 858, 880, 889, 922, 942, 959, 981, 1013, 1036, 1048, 1057, 1075, 1092, 1114, 1127, 1152, 1172, 1177, 1185, 1194, 1205, 1209, 1226, 1234, 1266, 1294, 1303, 1331, 1343, 1354, 1362, 1367, 1378, 1384, 1385, 1394, 1399, 1410, 1416, 1478, 1482, 1487, 1494, 1496, 1499, 1500, 1504, 1508, 1514, 1518, 1783, 2974, 3007, 3020, 3023, 3026, 3046, 3049, 3054, 3059, 3063, 3065, 3075, 3090, 3102, 3122, 3131, 3147, 3180, 3502, 3512
Zero-point energy: 8.532 eV
Entropy at 298.15 K (vibrations below 60 cm^-1 counted as 60): 496.1 J/(mol K)
Rotational constants (GHz): 0.867, 0.458, 0.340

### COC(=O)[C@@H]1CN[C@H](C)[C@H]2NCCC[C@@H]21, C11H20N2O2

Harmonic vibrations (cm^-1): 32, 66, 88, 106, 153, 165, 190, 208, 220, 261, 278, 304, 322, 367, 371, 390, 414, 439, 474, 504, 526, 557, 616, 770, 795, 808, 819, 853, 874, 886, 892, 904, 932, 975, 989, 1002, 1026, 1038, 1078, 1087, 1094, 1122, 1146, 1165, 1174, 1181, 1185, 1198, 1209, 1212, 1233, 1251, 1262, 1273, 1302, 1306, 1325, 1337, 1364, 1376, 1377, 1381, 1394, 1399, 1412, 1422, 1426, 1479, 1483, 1487, 1490, 1492, 1495, 1496, 1508, 1510, 1516, 1525, 1772, 2928, 2935, 3004, 3013, 3018, 3031, 3032, 3039, 3064, 3066, 3070, 3081, 3088, 3090, 3108, 3129, 3146, 3181, 3503, 3538
Zero-point energy: 8.531 eV
Entropy at 298.15 K (vibrations below 60 cm^-1 counted as 60): 494.4 J/(mol K)
Rotational constants (GHz): 0.784, 0.530, 0.379

### COC(=O)[C@@H]1CN[C@H](/C=C/c2cnc3cnncc3c2)C1, C15H16N4O2

Harmonic vibrations (cm^-1): 15, 31, 36, 51, 72, 78, 129, 162, 168, 177, 180, 214, 221, 276, 314, 328, 348, 384, 407, 444, 470, 482, 503, 528, 540, 560, 591, 655, 673, 688, 736, 768, 801, 814, 816, 824, 839, 874, 891, 904, 912, 932, 946, 954, 958, 960, 975, 985, 1005, 1006, 1026, 1038, 1064, 1094, 1152, 1183, 1185, 1196, 1205, 1208, 1218, 1234, 1256, 1261, 1273, 1291, 1310, 1319, 1330, 1338, 1348, 1354, 1368, 1395, 1400, 1432, 1462, 1466, 1476, 1479, 1495, 1496, 1508, 1527, 1610, 1617, 1654, 1707, 1787, 3053, 3063, 3064, 3069, 3078, 3121, 3137, 3147, 3150, 3164, 3165, 3167, 3177, 3178, 3188, 3558
Zero-point energy: 8.113 eV
Entropy at 298.15 K (vibrations below 60 cm^-1 counted as 60): 573.4 J/(mol K)
Rotational constants (GHz): 0.691, 0.160, 0.147